Calculated conformers of CC[C@@H]1C[C@](C)(NC)[C@@]2(OC)CC[C@@H]12 (isolated molecules, atoms numbered as in the SMILES, hydrogens last, ±0.4 kJ/mol)

conformer  shape                                                                                    ΔE (kJ/mol)
1          C1-C2-C3-C4 -176°; C4-C5-N7-C8 -179°; C5-C9-O10-C11 -162°                                0.0
2          C1-C2-C3-C4 -62°; C4-C5-N7-C8 -179°; C5-C9-O10-C11 -176°                                 0.7
3          C1-C2-C3-C4 -177°; C4-C5-N7-C8 51°; C5-C9-O10-C11 179°; hydrogen bond N7-H···O10 2.03 Å  6.0
4          C1-C2-C3-C4 -63°; C4-C5-N7-C8 51°; C5-C9-O10-C11 179°; hydrogen bond N7-H···O10 2.03 Å   7.0